Reaction energies (calculated, gas phase, 298.15 K, from a machine-learned potential, ±2 kJ/mol):

reaction: ΔH (kJ/mol); Gibbs energy of reaction (kJ/mol); log10 K
CN(CCN)C(=O)CO + chlorine, ClCl → CN(CCN)C(=O)C(O)Cl + hydrogen chloride, Cl: -134.0; -131.7; 23.1
CN(CCN)C(=O)CO + chlorine, ClCl → NCCN(CCl)C(=O)CO + hydrogen chloride, Cl: -126.5; -125.4; 22.0
CN(CCN)C(=O)CO + methane, C → CC(=O)N(C)CCN + methanol, CO: 31.8; 22.1; -3.9
CN(CCN)C(=O)CO + water, O → CNCCN + O=C(O)CO: 35.7; 26.7; -4.7
C[Si](C)(C)CC=O + hydroxylamine, NO → C[Si](C)(C)CC=NO + water, O: -52.4; -44.7; 7.8
C[Si](C)(C)CC=O + chlorine, ClCl → C[Si](C)(C)C(Cl)C=O + hydrogen chloride, Cl: -111.5; -108.7; 19.0
C[Si](C)(C)CC=O + chlorine, ClCl → C[Si](C)(CCl)CC=O + hydrogen chloride, Cl: -105.9; -104.4; 18.3
C[Si](C)(C)CC=O + hydrogen cyanide, C#N → C[Si](C)(C)CC(O)C#N: -44.3; 2.6; -0.5
CSCC(O)CCN + methane, C → CCC(O)CSC + methylamine, CN: 24.6; 14.5; -2.5
CSCC(O)CCN + methane, C → ethylamine, CCN + CSCC(C)O: 17.1; 6.5; -1.1
CSCC(O)CCN + chlorine, ClCl → CSCC(O)C(Cl)CN + hydrogen chloride, Cl: -123.6; -120.1; 21.0
CSCC(O)CCN → CSCC=CCN + water, O: 53.5; 2.7; -0.5
CC(=O)CC1=CCC1 + hydrogen bromide, Br → CC(=O)CC1CCC1Br: -90.3; -43.6; 7.6
CC(=O)CC1=CCC1 + bromine, BrBr → CC(=O)CC1(Br)CCC1Br: -136.8; -83.6; 14.6
CC(=O)CC1=CCC1 + methanol, CO → COC(C)(O)CC1=CCC1: -43.9; 14.9; -2.6
CC(=O)CC1=CCC1 + chlorine, ClCl → CC(=O)C(Cl)C1=CCC1 + hydrogen chloride, Cl: -117.5; -113.8; 19.9
C#CCC1C=C1N(C)C + hydrogen chloride, Cl → C#CCC1CC1(Cl)N(C)C: -153.0; -102.0; 17.9
C#CCC1C=C1N(C)C + bromine, BrBr → C#CCC1C(Br)C1(Br)N(C)C: -198.7; -145.2; 25.4
C#CCC1C=C1N(C)C + water, O → C#CCC1C(O)C1N(C)C: -114.6; -62.2; 10.9
C#CCC1C=C1N(C)C + water, O → C#CCC1CC1(O)N(C)C: -137.8; -84.5; 14.8
NC(=O)C=CCBr + hydrogen chloride, Cl → NC(=O)C(Cl)CCBr: -60.4; -12.1; 2.1
NC(=O)C=CCBr + 1,3-butadiene, C=CC=C → NC(=O)C1CC=CCC1CBr: -174.1; -108.3; 19.0
NC(=O)C=CCBr + bromine, BrBr → NC(=O)C(Br)C(Br)CBr: -107.8; -55.8; 9.8
NC(=O)C=CCBr + methane, C → bromomethane, CBr + CC=CC(N)=O: 9.3; 1.4; -0.2
Nc1cccc(Br)c1 + chlorine, ClCl → Nc1cc(Br)ccc1Cl + hydrogen chloride, Cl: -125.5; -122.9; 21.5
Nc1cccc(Br)c1 + hydrogen chloride, Cl → Nc1cccc(Cl)c1 + hydrogen bromide, Br: 4.5; 4.4; -0.8
Nc1cccc(Br)c1 + nitric acid, O[N+](=O)[O-] → Nc1ccc([N+](=O)[O-])c(Br)c1 + water, O: -103.4; -97.6; 17.1
Nc1cccc(Br)c1 + nitric acid, O[N+](=O)[O-] → Nc1cccc(Br)c1[N+](=O)[O-] + water, O: -103.1; -95.9; 16.8
O=CC1=NOCC1 + methanol, CO → COC(O)C1=NOCC1: -41.1; 11.4; -2.0
O=CC1=NOCC1 + chlorine, ClCl → O=CC1=NOCC1Cl + hydrogen chloride, Cl: -110.7; -107.4; 18.8
O=CC1=NOCC1 + hydrogen cyanide, C#N → N#CC(O)C1=NOCC1: -40.9; 4.2; -0.7
O=CC1=NOCC1 + hydrogen peroxide, OO → O=C(O)C1=NOCC1 + water, O: -356.0; -349.7; 61.3